**Calculated bonds broken and formed (gas phase, 298.15 K, bond dissociation enthalpies in kcal/mol, from a machine-learned potential, ±0.5 kcal/mol)**

CC(C)(F)CC#N + Cl → CC(C)(F)Cl + CC#N
Broken: C-C in CC(C)(F)CC#N 83.5, Cl-H in Cl 103.0
Formed: C-Cl in CC(C)(F)Cl 85.4, C-H in CC#N 96.3
ΔH = 186.5 - 181.7 = 4.8 kcal/mol

CC(C)CCCBr + Cl → CC(C)CCC(Cl)Br + [H][H]
Broken: C-H in CC(C)CCCBr 98.5, Cl-H in Cl 103.0
Formed: C-Cl in CC(C)CCC(Cl)Br 80.3, H-H in [H][H] 104.1
ΔH = 201.5 - 184.4 = 17.1 kcal/mol

C=CCC(=O)CN(C)C + BrBr → CN(C)CBr + C=CCC(=O)Br
Broken: C-C in C=CCC(=O)CN(C)C 74.7, Br-Br in BrBr 46.0
Formed: C-Br in CN(C)CBr 69.2, C-Br in C=CCC(=O)Br 69.4
ΔH = 120.7 - 138.6 = -17.9 kcal/mol

COCCC=CC(C)C + S → CS + CCC=CCCOC
Broken: C-C in COCCC=CC(C)C 75.5, S-H in S 90.9
Formed: C-S in CS 74.4, C-H in CCC=CCCOC 85.9
ΔH = 166.4 - 160.3 = 6.1 kcal/mol

CCNC(=O)CN + N → CCNN + NCC=O
Broken: N-C in CCNC(=O)CN 97.5, N-H in N 107.2
Formed: N-N in CCNN 64.3, C-H in NCC=O 88.9
ΔH = 204.7 - 153.2 = 51.5 kcal/mol

CCc1ccc(SC)s1 + ClCl → CCc1cc(Cl)c(SC)s1 + Cl
Broken: C-H in CCc1ccc(SC)s1 115.8, Cl-Cl in ClCl 57.8
Formed: C-Cl in CCc1cc(Cl)c(SC)s1 98.9, H-Cl in Cl 103.0
ΔH = 173.6 - 201.9 = -28.3 kcal/mol

CS(=O)(=O)CF + OO → OCF + CS(=O)(=O)O
Broken: C-S in CS(=O)(=O)CF 67.5, O-O in OO 50.1
Formed: C-O in OCF 103.1, S-O in CS(=O)(=O)O 90.4
ΔH = 117.6 - 193.5 = -75.9 kcal/mol

C=CCC(=O)C=CC + N → CC=CC(=O)CN + C=C
Broken: C-C in C=CCC(=O)C=CC 93.9, N-H in N 107.2
Formed: C-N in CC=CC(=O)CN 80.4, C-H in C=C 110.5
ΔH = 201.1 - 190.9 = 10.2 kcal/mol